Reaction enthalpies from bond strengths (computed, isolated molecules, 298.15 K, bond dissociation enthalpies in kcal/mol, from a machine-learned potential, ±0.5 kcal/mol)

C=C(C)[SiH2]OC + ClCl (chlorine) → Cl (hydrogen chloride) + C=C(CCl)[SiH2]OC; broken H-C in C=C(C)[SiH2]OC 88.4, Cl-Cl in ClCl (chlorine) 57.8; formed H-Cl in Cl (hydrogen chloride) 103.0, C-Cl in C=C(CCl)[SiH2]OC 70.8; ΔH 146.2 - 173.8 = -27.6 kcal/mol

Oc1nc(C2CC2)cs1 + OO (hydrogen peroxide) → Oc1csc(O)n1 + OC1CC1 (hydroxycyclopropane); broken C-C in Oc1nc(C2CC2)cs1 115.5, O-O in OO (hydrogen peroxide) 50.1; formed C-O in Oc1csc(O)n1 115.1, C-O in OC1CC1 (hydroxycyclopropane) 102.7; ΔH 165.6 - 217.8 = -52.2 kcal/mol

CSc1cc(N)[nH]n1 + N (ammonia) → CSN + Nc1ccn[nH]1; broken S-C in CSc1cc(N)[nH]n1 91.0, N-H in N (ammonia) 107.2; formed S-N in CSN 67.1, C-H in Nc1ccn[nH]1 116.5; ΔH 198.2 - 183.6 = 14.6 kcal/mol